Relaxed molecules, calculated positions (Å). Atoms in the order of the SMILES, hydrogens last

C=C[C@@H](O)N/C=C\COC

23
C=C[C@@H](O)N/C=C\COC
C -1.502 -3.228 -1.168
C -1.197 -1.944 -1.335
C -1.648 -0.844 -0.414
O -2.293 -1.332 0.750
N -0.534 0.018 -0.149
C -0.752 1.215 0.511
C 0.153 1.906 1.219
C 1.545 1.431 1.528
O 2.143 0.655 0.498
C 2.398 1.418 -0.664
H -2.128 -3.552 -0.348
H -1.147 -3.977 -1.860
H -0.590 -1.625 -2.173
H -2.419 -0.246 -0.904
H -1.646 -1.844 1.244
H 0.357 -0.421 0.032
H -1.748 1.615 0.373
H -0.149 2.864 1.617
H 2.186 2.291 1.753
H 1.549 0.781 2.405
H 3.047 2.268 -0.433
H 2.902 0.763 -1.369
H 1.471 1.788 -1.109

Bonds of each atom but hydrogen, with their lengths:
C1: C2 1.330, H11 1.081, H12 1.080
C2: C1 1.330, C3 1.504, H13 1.083
C3: C2 1.504, O4 1.417, N5 1.433, H14 1.092
O4: C3 1.417, H15 0.962
N5: C3 1.433, C6 1.384, H16 1.010
C6: N5 1.384, C7 1.341, H17 1.082
C7: C6 1.341, C8 1.503, H18 1.080
C8: C7 1.503, O9 1.422, H19 1.096, H20 1.092
O9: C8 1.422, C10 1.413
C10: O9 1.413, H21 1.094, H22 1.086, H23 1.093

Angles: C1–C2–C3 124°, C2–C3–O4 113°, C2–C3–N5 109°, O4–C3–N5 114°, C3–N5–C6 119°, N5–C6–C7 126°, C6–C7–C8 125°, C7–C8–O9 114°, C8–O9–C10 112°

COc1ccc([C@@H](COC(C)=O)C(=O)O)cc1

31
COc1ccc([C@@H](COC(C)=O)C(=O)O)cc1
C -3.073 3.967 -1.962
O -1.977 4.002 -1.069
C -1.464 2.805 -0.679
C -0.381 2.868 0.199
C 0.210 1.706 0.659
C -0.264 0.454 0.250
C 0.404 -0.825 0.707
C 1.764 -0.971 0.043
O 2.374 -2.226 0.379
C 1.945 -3.286 -0.334
C 2.644 -4.538 0.099
O 1.106 -3.215 -1.195
C 0.556 -0.818 2.210
O 1.455 -0.293 2.814
O -0.467 -1.443 2.821
C -1.339 0.404 -0.627
C -1.947 1.569 -1.096
H -3.341 5.002 -2.146
H -2.801 3.487 -2.904
H -3.925 3.445 -1.522
H -0.023 3.839 0.512
H 1.039 1.765 1.351
H -0.224 -1.668 0.425
H 2.449 -0.214 0.413
H 1.653 -0.894 -1.036
H 2.371 -4.765 1.128
H 3.721 -4.391 0.069
H 2.354 -5.357 -0.550
H -0.320 -1.341 3.770
H -1.714 -0.555 -0.955
H -2.782 1.493 -1.774

Bonds of each atom but hydrogen, with their lengths:
C1: O2 1.414, H18 1.085, H19 1.092, H20 1.092
O2: C1 1.414, C3 1.359
C3: O2 1.359, C4 1.396, C17 1.391
C4: C3 1.396, C5 1.382, H21 1.081
C5: C4 1.382, C6 1.400, H22 1.081
C6: C5 1.400, C7 1.514, C16 1.388
C7: C6 1.514, C8 1.520, C13 1.511, H23 1.088
C8: C7 1.520, O9 1.435, H24 1.086, H25 1.087
O9: C8 1.435, C10 1.348
C10: O9 1.348, C11 1.498, O12 1.204
C11: C10 1.498, H26 1.089, H27 1.087, H28 1.084
O12: C10 1.204
C13: C7 1.511, O14 1.204, O15 1.346
O14: C13 1.204
O15: C13 1.346, H29 0.966
C16: C6 1.388, C17 1.395, H30 1.081
C17: C3 1.391, C16 1.395, H31 1.078

Angles: C1–O2–C3 117°, O2–C3–C4 116°, O2–C3–C17 124°, C4–C3–C17 120°, C3–C4–C5 120°, C4–C5–C6 121°, C5–C6–C7 121°, C5–C6–C16 119°, C7–C6–C16 120°, C6–C7–C8 110°, C6–C7–C13 110°, C8–C7–C13 110°, C7–C8–O9 111°, C8–O9–C10 115°, O9–C10–C11 111°, O9–C10–O12 124°, C11–C10–O12 126°, C7–C13–O14 125°, C7–C13–O15 112°, O14–C13–O15 123°, C6–C16–C17 121°, C3–C17–C16 119°

CB(C)CC(F)(F)F

16
CB(C)CC(F)(F)F
C -1.311 -1.023 -0.137
B -0.423 0.246 -0.336
C -0.913 1.425 -1.242
C 1.004 0.405 0.333
C 1.530 -0.710 1.181
F 2.755 -0.445 1.663
F 1.630 -1.861 0.497
F 0.747 -0.952 2.244
H -2.294 -0.947 -0.599
H -1.433 -1.267 0.920
H -0.797 -1.888 -0.568
H -1.862 1.810 -0.858
H -0.220 2.258 -1.347
H -1.148 1.041 -2.239
H 0.998 1.311 0.945
H 1.737 0.595 -0.455

Bonds of each atom but hydrogen, with their lengths:
C1: B2 1.562, H9 1.089, H10 1.092, H11 1.095
B2: C1 1.562, C3 1.566, C4 1.584
C3: B2 1.566, H12 1.094, H13 1.089, H14 1.094
C4: B2 1.584, C5 1.496, H15 1.093, H16 1.093
C5: C4 1.496, F6 1.343, F7 1.343, F8 1.342
F6: C5 1.343
F7: C5 1.343
F8: C5 1.342

Angles: C1–B2–C3 121°, C1–B2–C4 123°, C3–B2–C4 117°, B2–C4–C5 119°, C4–C5–F6 112°, C4–C5–F7 112°, C4–C5–F8 112°, F6–C5–F7 107°, F6–C5–F8 106°, F7–C5–F8 107°

C=C[C@@H](CC)N/C=C/c1ccco1

28
C=C[C@@H](CC)N/C=C/c1ccco1
C -0.902 0.747 2.438
C 0.179 0.052 2.090
C 1.161 0.479 1.035
C 2.479 0.933 1.663
C 2.335 2.166 2.539
N 1.440 -0.622 0.130
C 0.562 -0.960 -0.879
C -0.705 -0.527 -1.017
C -1.568 -0.971 -2.083
C -2.853 -0.653 -2.409
C -3.179 -1.411 -3.579
C -2.073 -2.130 -3.879
O -1.078 -1.877 -2.980
H -1.561 0.408 3.224
H -1.158 1.672 1.936
H 0.416 -0.882 2.590
H 0.731 1.323 0.477
H 2.892 0.103 2.242
H 3.183 1.142 0.853
H 1.924 3.000 1.971
H 1.669 1.977 3.379
H 3.302 2.473 2.933
H 2.409 -0.727 -0.115
H 0.962 -1.669 -1.592
H -1.144 0.165 -0.314
H -3.483 0.038 -1.877
H -4.106 -1.416 -4.123
H -1.835 -2.834 -4.654

Bonds of each atom but hydrogen, with their lengths:
C1: C2 1.331, H14 1.080, H15 1.083
C2: C1 1.331, C3 1.503, H16 1.086
C3: C2 1.503, C4 1.529, N6 1.452, H17 1.099
C4: C3 1.529, C5 1.519, H18 1.093, H19 1.093
C5: C4 1.519, H20 1.090, H21 1.089, H22 1.088
N6: C3 1.452, C7 1.380, H23 1.005
C7: N6 1.380, C8 1.346, H24 1.082
C8: C7 1.346, C9 1.442, H25 1.080
C9: C8 1.442, C10 1.363, O13 1.366
C10: C9 1.363, C11 1.432, H26 1.076
C11: C10 1.432, C12 1.353, H27 1.075
C12: C11 1.353, O13 1.365, H28 1.074
O13: C9 1.366, C12 1.365

Angles: C1–C2–C3 124°, C2–C3–C4 111°, C2–C3–N6 110°, C4–C3–N6 108°, C3–C4–C5 113°, C3–N6–C7 121°, N6–C7–C8 127°, C7–C8–C9 123°, C8–C9–C10 132°, C8–C9–O13 118°, C10–C9–O13 110°, C9–C10–C11 107°, C10–C11–C12 106°, C11–C12–O13 111°, C9–O13–C12 107°

C=CCC(=O)/C=C\[C@@H](O)c1ccc(Cl)cc1

29
C=CCC(=O)/C=C\[C@@H](O)c1ccc(Cl)cc1
C -4.315 -2.309 1.986
C -3.783 -1.128 2.291
C -3.533 -0.034 1.291
C -2.046 0.235 1.188
O -1.549 1.215 1.722
C -1.249 -0.770 0.453
C -0.019 -0.554 -0.034
C 0.762 0.741 0.098
O 1.203 0.931 1.425
C 1.951 0.745 -0.829
C 1.743 0.666 -2.206
C 2.814 0.651 -3.091
C 4.105 0.718 -2.583
Cl 5.449 0.698 -3.677
C 4.334 0.800 -1.219
C 3.252 0.814 -0.344
H -4.468 -3.066 2.740
H -4.622 -2.543 0.975
H -3.486 -0.916 3.311
H -3.922 -0.333 0.316
H -4.010 0.894 1.606
H -1.724 -1.730 0.294
H 0.469 -1.363 -0.566
H 0.099 1.565 -0.189
H 0.398 1.129 1.921
H 0.734 0.620 -2.597
H 2.654 0.595 -4.157
H 5.347 0.851 -0.847
H 3.414 0.883 0.721

Bonds of each atom but hydrogen, with their lengths:
C1: C2 1.331, H17 1.079, H18 1.082
C2: C1 1.331, C3 1.503, H19 1.083
C3: C2 1.503, C4 1.515, H20 1.091, H21 1.090
C4: C3 1.515, O5 1.222, C6 1.478
O5: C4 1.222
C6: C4 1.478, C7 1.340, H22 1.083
C7: C6 1.340, C8 1.518, H23 1.084
C8: C7 1.518, O9 1.411, C10 1.508, H24 1.096
O9: C8 1.411, H25 0.966
C10: C8 1.508, C11 1.395, C16 1.390
C11: C10 1.395, C12 1.389, H26 1.083
C12: C11 1.389, C13 1.389, H27 1.079
C13: C12 1.389, Cl14 1.733, C15 1.386
Cl14: C13 1.733
C15: C13 1.386, C16 1.392, H28 1.080
C16: C10 1.390, C15 1.392, H29 1.079

Angles: C1–C2–C3 124°, C2–C3–C4 110°, C3–C4–O5 121°, C3–C4–C6 116°, O5–C4–C6 123°, C4–C6–C7 124°, C6–C7–C8 125°, C7–C8–O9 111°, C7–C8–C10 111°, O9–C8–C10 109°, C8–C10–C11 119°, C8–C10–C16 122°, C11–C10–C16 119°, C10–C11–C12 121°, C11–C12–C13 119°, C12–C13–Cl14 119°, C12–C13–C15 121°, Cl14–C13–C15 120°, C13–C15–C16 119°, C10–C16–C15 121°

CCC[C@@H](N)OC(C)=O

22
CCC[C@@H](N)OC(C)=O
C -0.329 2.185 2.429
C -0.129 1.954 0.939
C 0.169 0.494 0.629
C 0.318 0.225 -0.853
N 1.469 0.860 -1.391
O 0.429 -1.225 -1.053
C -0.724 -1.910 -1.102
C -0.471 -3.374 -1.319
O -1.814 -1.407 -0.987
H -1.171 1.604 2.804
H -0.522 3.235 2.646
H 0.556 1.885 2.992
H -1.028 2.255 0.397
H 0.684 2.576 0.565
H 1.092 0.182 1.129
H -0.636 -0.134 1.010
H -0.567 0.550 -1.394
H 1.555 0.696 -2.384
H 2.312 0.530 -0.939
H 0.153 -3.759 -0.515
H 0.071 -3.517 -2.252
H -1.414 -3.905 -1.349

Bonds of each atom but hydrogen, with their lengths:
C1: C2 1.521, H10 1.090, H11 1.089, H12 1.091
C2: C1 1.521, C3 1.522, H13 1.092, H14 1.090
C3: C2 1.522, C4 1.514, H15 1.095, H16 1.090
C4: C3 1.514, N5 1.420, O6 1.468, H17 1.087
N5: C4 1.420, H18 1.010, H19 1.012
O6: C4 1.468, C7 1.342
C7: O6 1.342, C8 1.501, O9 1.206
C8: C7 1.501, H20 1.088, H21 1.088, H22 1.083
O9: C7 1.206

Angles: C1–C2–C3 112°, C2–C3–C4 113°, C3–C4–N5 112°, C3–C4–O6 108°, N5–C4–O6 109°, C4–O6–C7 116°, O6–C7–C8 111°, O6–C7–O9 124°, C8–C7–O9 125°